# Calculated bond strengths (gas phase, 298.15 K, from a machine-learned potential, ±0.02 eV)

## CC#CC(O)CC=O

| bond | radicals formed | bond dissociation enthalpy (eV) |
| --- | --- | --- |
| C-C | [CH3] + [C]#CC(O)CC=O | 5.465 |
| C-C | [C]#CC + O=CC[CH]O | 5.105 |
| O-H | CC#CC([O])CC=O + [H] | 4.709 |
| C-H | CC#CC(O)[CH]C=O + [H] | 4.059 |
| C-H | [CH2]C#CC(O)CC=O + [H] | 3.963 |
| C-H | CC#CC(O)C[C]=O + [H] | 3.890 |
| C-C | [CH2]C(O)C#CC + [CH]=O | 3.716 |
| C-H | CC#C[C](O)CC=O + [H] | 3.651 |
| C-O | CC#C[CH]CC=O + [OH] | 3.626 |
| C-C | CC#C[CH]O + [CH2]C=O | 2.989 |

## CSCC#CCN

| bond | radicals formed | bond dissociation enthalpy (eV) |
| --- | --- | --- |
| C-C | [C]#CCSC + [CH2]N | 5.056 |
| C-C | [CH2]SC + [C]#CCN | 5.007 |
| N-H | CSCC#CC[NH] + [H] | 4.385 |
| C-H | [CH2]SCC#CCN + [H] | 4.093 |
| C-H | CS[CH]C#CCN + [H] | 3.561 |
| C-H | CSCC#C[CH]N + [H] | 3.523 |
| C-S | [CH3] + NCC#CC[S] | 3.252 |
| C-N | [CH2]C#CCSC + [NH2] | 3.179 |
| C-S | C[S] + [CH2]C#CCN | 2.633 |

## CCc1cnc[nH]1

| bond | radicals formed | bond dissociation enthalpy (eV) |
| --- | --- | --- |
| C-H | CCc1[c]nc[nH]1 + [H] | 5.094 |
| C-H | CCc1cn[c][nH]1 + [H] | 5.044 |
| C-C | [CH2]C + [c]1cnc[nH]1 | 4.785 |
| C-H | [CH2]Cc1cnc[nH]1 + [H] | 4.388 |
| N-H | CCC1=CN=C[N]1 + [H] | 4.030 |
| C-H | C[CH]c1cnc[nH]1 + [H] | 3.735 |
| C-C | [CH3] + [CH2]c1cnc[nH]1 | 3.289 |

## c1cc2c(cn1)SCC2

| bond | radicals formed | bond dissociation enthalpy (eV) |
| --- | --- | --- |
| C-H | [c]1cncc2c1CCS2 + [H] | 4.897 |
| C-H | [c]1nccc2c1SCC2 + [H] | 4.672 |
| C-H | [c]1cc2c(cn1)SCC2 + [H] | 4.671 |
| C-H | [CH]1Cc2ccncc2S1 + [H] | 3.945 |
| C-H | [CH]1CSc2cnccc21 + [H] | 3.700 |

## COCC(C)N

| bond | radicals formed | bond dissociation enthalpy (eV) |
| --- | --- | --- |
| C-H | [CH2]C(N)COC + [H] | 4.427 |
| N-H | COCC(C)[NH] + [H] | 4.379 |
| C-H | [CH2]OCC(C)N + [H] | 4.175 |
| C-H | CO[CH]C(C)N + [H] | 4.173 |
| C-H | COC[C](C)N + [H] | 3.960 |
| C-N | C[CH]COC + [NH2] | 3.813 |
| C-O | C[O] + [CH2]C(C)N | 3.794 |
| C-O | [CH3] + CC(N)C[O] | 3.633 |
| C-C | COC[CH]N + [CH3] | 3.624 |
| C-C | [CH2]OC + C[CH]N | 3.510 |

## ON=CCC1CCCC1

| bond | radicals formed | bond dissociation enthalpy (eV) |
| --- | --- | --- |
| C-H | ON=[C]CC1CCCC1 + [H] | 4.506 |
| C-C | [CH]=NO + [CH2]C1CCCC1 | 4.210 |
| C-H | ON=CCC1C[CH]CC1 + [H] | 4.196 |
| C-H | ON=CCC1[CH]CCC1 + [H] | 4.190 |
| C-H | ON=CC[C]1CCCC1 + [H] | 4.128 |
| C-H | ON=C[CH]C1CCCC1 + [H] | 3.682 |
| O-H | [O]N=CCC1CCCC1 + [H] | 3.649 |
| C-C | [CH2]C=NO + [CH]1CCCC1 | 3.114 |
| N-O | [OH] + [N]=CCC1CCCC1 | 2.668 |

## CC(=O)C(=O)CC=O

| bond | radicals formed | bond dissociation enthalpy (eV) |
| --- | --- | --- |
| C-H | [CH2]C(=O)C(=O)CC=O + [H] | 4.141 |
| C-H | CC(=O)C(=O)[CH]C=O + [H] | 3.918 |
| C-H | CC(=O)C(=O)C[C]=O + [H] | 3.897 |
| C-C | [CH3] + O=[C]C(=O)CC=O | 3.669 |
| C-C | CC(=O)[C]=O + [CH2]C=O | 3.288 |
| C-C | [CH2]C(=O)C(C)=O + [CH]=O | 3.260 |
| C-C | C[C]=O + O=[C]CC=O | 3.239 |

## BCCC=C

| bond | radicals formed | bond dissociation enthalpy (eV) |
| --- | --- | --- |
| C-H | BCCC=[CH] + [H] | 4.818 |
| C-H | BCC[C]=C + [H] | 4.667 |
| B-H | [BH]CCC=C + [H] | 4.512 |
| C-B | [BH2] + [CH2]CC=C | 4.455 |
| C-C | BC[CH2] + [CH]=C | 4.292 |
| C-H | B[CH]CC=C + [H] | 3.867 |
| C-H | BC[CH]C=C + [H] | 3.631 |
| C-C | B[CH2] + [CH2]C=C | 2.836 |